# Conformers, calculated (gas phase, atoms numbered as in the SMILES, hydrogens last, machine-learned potential, ±0.004 eV)

## O[C@@H](Br)[C@H](O)CC(F)F

| conformer | shape | relative energy (eV) |
| --- | --- | --- |
| 1 | H10-O1-C2-Br3 -82°; O1-C2-C4-O5 -51°; C2-C4-O5-H13 -70°; C2-C4-C6-C7 -51°; C4-C6-C7-F8 -171°; hydrogen bond O1-H···O5 2.18 Å | 0.000 |
| 2 | H10-O1-C2-Br3 72°; O1-C2-C4-O5 -180°; C2-C4-O5-H13 58°; C2-C4-C6-C7 70°; C4-C6-C7-F8 -68° | 0.026 |
| 3 | H10-O1-C2-Br3 -80°; O1-C2-C4-O5 -51°; C2-C4-O5-H13 175°; C2-C4-C6-C7 -161°; C4-C6-C7-F8 -54°; hydrogen bond O1-H···O5 2.12 Å | 0.027 |
| 4 | H10-O1-C2-Br3 55°; O1-C2-C4-O5 -57°; C2-C4-O5-H13 49°; C2-C4-C6-C7 -172°; C4-C6-C7-F8 -179° | 0.040 |
| 5 | H10-O1-C2-Br3 58°; O1-C2-C4-O5 -56°; C2-C4-O5-H13 44°; C2-C4-C6-C7 -70°; C4-C6-C7-F8 64°; hydrogen bond O5-H···O1 2.23 Å | 0.097 |

## FC[C@H]1CCC=C[C@H]1c1ccc(Cl)cc1

| conformer | shape | relative energy (eV) |
| --- | --- | --- |
| 1 | F1-C2-C3-C4 177°; C7-C8-C9-C10 37° | 0.000 |
| 2 | F1-C2-C3-C4 53°; C7-C8-C9-C10 28° | 0.069 |
| 3 | F1-C2-C3-C4 -50°; C7-C8-C9-C10 -140° | 0.117 |
| 4 | F1-C2-C3-C4 -67°; C7-C8-C9-C10 37° | 0.128 |

## C#Cn1ccc([N+](=O)[O-])c1/C(=N/O)NS(=O)(=O)[C@H]1CCCSC1

| conformer | shape | relative energy (eV) |
| --- | --- | --- |
| 1 | C5-C6-N7-O8 1°; C6-C10-C11-N12 -97°; C11-N12-O13-H27 -180°; C10-C11-N14-S15 35°; C11-N14-S15-O16 -3°; S15 on C18 equatorial | 0.000 |
| 2 | C5-C6-N7-O8 -175°; C6-C10-C11-N12 -98°; C11-N12-O13-H27 -180°; C10-C11-N14-S15 35°; C11-N14-S15-O16 -7°; S15 on C18 equatorial | 0.008 |
| 3 | C5-C6-N7-O8 -14°; C6-C10-C11-N12 -75°; C11-N12-O13-H27 180°; C10-C11-N14-S15 -39°; C11-N14-S15-O16 169°; S15 on C18 axial | 0.052 |
| 4 | C5-C6-N7-O8 5°; C6-C10-C11-N12 93°; C11-N12-O13-H27 179°; C10-C11-N14-S15 -10°; C11-N14-S15-O16 -159° | 0.110 |
| 5 | C5-C6-N7-O8 175°; C6-C10-C11-N12 -97°; C11-N12-O13-H27 -179°; C10-C11-N14-S15 16°; C11-N14-S15-O16 25° | 0.223 |